Computed effects of one substituent (isolated molecules, 298.15 K, ±0.6 kcal/mol):

**Deprotonation enthalpy**

substituent,molecule,product,deprotonation enthalpy (kcal/mol)
nitro,CC(C)(C)CSC[N+](=O)[O-],CC(C)(C)CS[CH-][N+](=O)[O-],345.3
cyano,CC(C)(C)CSCC#N,CC(C)(C)CS[CH-]C#N,356.6
methoxycarbonyl,COC(=O)CSCC(C)(C)C,COC(=O)[CH-]SCC(C)(C)C,357.2
carboxy,CC(C)(C)CSCC(=O)O,CC(C)(C)CS[CH-]C(=O)O,354.2
carbamoyl,CC(C)(C)CSCC(N)=O,CC(C)(C)CS[CH-]C(N)=O,361.3
acetyl,CC(=O)CSCC(C)(C)C,CC(=O)[CH-]SCC(C)(C)C,355.4
methylsulfonyl,CC(C)(C)CSCS(C)(=O)=O,CC(C)(C)CS[CH-]S(C)(=O)=O,354.2
formyl,CC(C)(C)CSCC=O,CC(C)(C)CS[CH-]C=O,352.8

**Proton affinity**

substituent,molecule,product,proton affinity (kcal/mol)
methylsulfonyl,CS(=O)(=O)c1cnc(-c2ccccc2)cn1,CS(=O)(=O)c1cnc(-c2ccccc2)c[nH+]1,211.0
mercapto,Sc1cnc(-c2ccccc2)cn1,Sc1cnc(-c2ccccc2)c[nH+]1,214.2
ethyl,CCc1cnc(-c2ccccc2)cn1,CCc1cnc(-c2ccccc2)c[nH+]1,221.1
H,c1ccc(-c2cnccn2)cc1,c1ccc(-c2c[nH+]ccn2)cc1,215.8
amino,Nc1cnc(-c2ccccc2)cn1,Nc1cnc(-c2ccccc2)c[nH+]1,219.4
formyl,O=Cc1cnc(-c2ccccc2)cn1,O=Cc1cnc(-c2ccccc2)c[nH+]1,213.3
carboxy,O=C(O)c1cnc(-c2ccccc2)cn1,O=C(O)c1cnc(-c2ccccc2)c[nH+]1,214.4
phenyl,c1ccc(-c2cnc(-c3ccccc3)cn2)cc1,c1ccc(-c2c[nH+]c(-c3ccccc3)cn2)cc1,222.3
fluoro,Fc1cnc(-c2ccccc2)cn1,Fc1cnc(-c2ccccc2)c[nH+]1,204.9
aminomethyl,NCc1cnc(-c2ccccc2)cn1,NCc1cnc(-c2ccccc2)c[nH+]1,227.5
nitro,O=[N+]([O-])c1cnc(-c2ccccc2)cn1,O=[N+]([O-])c1cnc(-c2ccccc2)c[nH+]1,204.3
dimethylamino,CN(C)c1cnc(-c2ccccc2)cn1,CN(C)c1cnc(-c2ccccc2)c[nH+]1,225.8
methylthio,CSc1cnc(-c2ccccc2)cn1,CSc1cnc(-c2ccccc2)c[nH+]1,217.7
chloro,Clc1cnc(-c2ccccc2)cn1,Clc1cnc(-c2ccccc2)c[nH+]1,209.9
trifluoromethyl,FC(F)(F)c1cnc(-c2ccccc2)cn1,FC(F)(F)c1cnc(-c2ccccc2)c[nH+]1,206.9
cyclopropyl,c1ccc(-c2cnc(C3CC3)cn2)cc1,c1ccc(-c2c[nH+]c(C3CC3)cn2)cc1,220.7
acetoxy,CC(=O)Oc1cnc(-c2ccccc2)cn1,CC(=O)Oc1cnc(-c2ccccc2)c[nH+]1,218.8
cyano,N#Cc1cnc(-c2ccccc2)cn1,N#Cc1cnc(-c2ccccc2)c[nH+]1,203.9
tert-butyl,CC(C)(C)c1cnc(-c2ccccc2)cn1,CC(C)(C)c1cnc(-c2ccccc2)c[nH+]1,223.1
hydroxy,Oc1cnc(-c2ccccc2)cn1,Oc1cnc(-c2ccccc2)c[nH+]1,211.7